**Isomers of C7H9FO2 (computed, gas phase, 298.15 K, ±0.5 kcal/mol)**

isomer: enthalpy above the lowest of these (kcal/mol)
- CC(=O)O/C(=C\F)C1CC1: 22.9
- C=CC[C@@H]1C(=O)OC[C@@H]1F: 0.0
- O=C(O)C/C=C/[C@@H]1C[C@H]1F: 14.1
- COC(=O)[C@@H]1C[C@@H]1/C=C\F: 19.9
- C=CC(C=C)OC(=O)CF: 21.7
- O=C1OC[C@@H](F)[C@H]1C1CC1: 7.1
- C=C[C@@H](F)OC/C=C/C=O: 31.4
- O=C(O)/C=C(\CF)C1CC1: 11.8
- O=C(O)C/C(=C\F)C1CC1: 11.9
- O=C1OC[C@@H](C2CC2)[C@@H]1F: 11.0
- C=C(C)[C@@H]1COC(=O)[C@H]1F: 2.8
- CC(=O)O/C=C\[C@@H]1C[C@H]1F: 21.3